Stick-man of single atoms of H, Na and O, Na6H6O7, calculated:

Start (Å):
O (1.80, -0.02, 0.03); Na (-0.67, 1.52, -0.04); O (-1.70, -0.11, -0.04); H (-0.94, -1.56, -0.08); Na (0.75, -1.45, 0.06); O (0.06, -3.45, -0.04); H (0.05, -5.21, -0.06); Na (-0.03, -6.92, -0.00); O (-4.05, -3.41, 0.05); H (-2.24, -3.43, -0.04); Na (1.07, -2.72, 0.03); O (2.58, -1.90, -0.01); H (4.02, -0.98, 0.04); Na (-3.02, -11.56, 0.03); O (-1.99, -10.31, -0.04); H (-1.34, -8.97, 0.08); Na (1.26, -9.06, 0.02); O (2.11, -10.28, 0.12); H (2.85, -11.62, -0.09)

Relaxed: Na6H6O7
Energy released: 56.0 eV, ±2%

Relaxed positions (Å):
O 0.70 -1.86 0.70
Na 0.07 0.20 0.17
O -1.97 -0.10 -0.12
H -2.75 0.41 -0.32
Na -1.64 -2.22 0.03
O -1.26 -4.27 -0.67
H -1.80 -4.47 -1.44
Na -0.87 -6.24 0.35
O -1.58 -8.29 0.38
H -2.52 -8.39 0.49
Na 0.88 -3.88 -0.32
O 1.54 -1.54 -0.51
H 2.40 -1.49 -0.10
Na -0.26 -9.89 -0.02
O 1.40 -5.84 0.62
H 1.66 -5.61 1.51
Na 2.30 -7.74 0.09
O 1.84 -9.76 -0.29
H 2.44 -10.46 -0.55

---

Tree of single atoms of Be and O, Be4O8:

Start (Å):
Be -0.00 -0.03 -0.04
O 0.07 1.58 0.00
O -0.11 3.08 -0.07
O 0.04 4.67 -0.02
Be 0.08 6.12 -0.01
Be -0.03 7.56 0.06
Be -3.22 3.24 0.08
O -1.70 2.70 -0.11
O 1.71 2.72 0.04
O 3.34 3.39 0.05
O -2.21 5.94 -0.06
O 2.08 6.09 0.04

Relaxed: Be4O6 and O2 (oxygen)
Energy released: 32.3 eV, ±2%

Heated to 2200 K, 1.5 ps at each temperature: Be4O4 and 2 O2 (oxygen)